**Isomers (computed, isolated molecules, 298.15 K)**

**C13H15N5O3 (±1.3 kJ/mol)**

isomer: relative enthalpy (kJ/mol)
- CCC#C[C@H]1CCc2cnn(COc3nnno3)c2[C@@H]1O: 1.6
- CCC#C[C@H]1CCc2cnn(COc3nnno3)c2[C@H]1O: 0.0

**C14H23F4N3O2 (±1.4 kJ/mol)**

- FC(F)[C@H]1CO[C@H]2COC[C@H]2N(CN2CCCN(C(F)F)C2)C1: 4.4
- FC(F)[C@H]1CO[C@H]2COC[C@@H]2N(CN2CCCN(C(F)F)C2)C1: 2.4
- FC(F)[C@H]1CO[C@@H]2COC[C@@H]2N(CN2CCCN(C(F)F)C2)C1: 6.8
- FC(F)[C@H]1CO[C@@H]2COC[C@H]2N(CN2CCCN(C(F)F)C2)C1: 0.0

**C10H13N3O2S (±1.1 kJ/mol)**

- C#CN(C)[C@]1(C(N)=O)N[C@]2(C=O)SCC[C@@H]21: 8.5
- C#CN(C)[C@]1(C(N)=O)N[C@@]2(C=O)SCC[C@@H]21: 118.9
- C#CN(C)[C@]1(C(N)=O)N[C@@]2(C=O)SCC[C@H]21: 0.0
- C#CN(C)[C@]1(C(N)=O)N[C@]2(C=O)SCC[C@H]21: 116.1

**C7H14N2O2 (±2 kJ/mol)**

- CC(=O)N[C@H]1CCNCOC1: 26.3
- CN(C)CN(C)C(=O)CC=O: 89.7
- CC(=O)N[C@H]1CO[C@@H](CN)C1: 0.0
- NC[C@H]1CC[C@](O)(/C=N/O)C1: 175.9

**C5H12N2O2S (±1.9 kJ/mol)**

- COC[C@H](N)C(=O)NCS: 0.0
- CS(=O)(=O)N1CC[C@H](N)C1: 24.7
- CS(=O)(=O)C/C=N/CCN: 72.2
- CS(=O)(=O)N1CCNCC1: 35.9
- COCNC(=S)NCCO: 30.0
- C[S@](=O)COC(=N)CCN: 109.2

**C9H17NO4 (±1 kJ/mol)**

- COC(=O)[C@]1(CN)CCO[C@@H](CO)C1: 0.0
- COC(=O)[C@]1(CN)CCO[C@H](CO)C1: 11.4

**C18H29N3OS2 (±4 kJ/mol)**

- O[C@H]([C@H]1CC[C@]2(/N=N/[C@H]3CS3)CCCC[C@@H]2C1)[C@@H]1C[C@@H]2CSN[C@@H]21: 166.0
- CC(=O)[C@]12CCN[C@H]1[C@@H]1CCC[C@]1(/C=C/[C@H]1C[C@H](N(C)C)NS1)S2: 36.4
- C[C@]1(C(=O)[C@@H]2CCCCCCS2)CC[C@@H](Cc2cnc(NN)s2)C1: 0.0

**C12H9F3N4O2 (±4 kJ/mol)**

- NNCc1oncc1C#Cc1cnccc1OC(F)(F)F: 476.1
- O=C(Cc1cncnn1)c1cnc(C(F)(F)F)cc1CO: 221.7
- O=C(c1ncn[nH]1)[C@H](c1cccc(/C=N/O)c1)C(F)(F)F: 226.9
- O=C(Nc1cnccn1)Nc1ccccc1OC(F)(F)F: 0.0